Enthalpies of isomers, calculated (gas phase, 298.15 K)

**C6H10O2Si (±0.008 eV)**

{"isomer": "CC(=O)/C=C/C(=O)C[SiH3]", "delta_h_relative_to_the_lowest_isomer_listed_ev": 0.000}
{"isomer": "CC(=O)/C=C\\C(=O)C[SiH3]", "delta_h_relative_to_the_lowest_isomer_listed_ev": 0.171}

**C3H4ClFO (±0.007 eV)**

{"isomer": "F[C@@H]1O[C@@H]1CCl", "delta_h_relative_to_the_lowest_isomer_listed_ev": 0.000}
{"isomer": "F[C@@H]1O[C@H]1CCl", "delta_h_relative_to_the_lowest_isomer_listed_ev": 0.011}

**C10H17N3O2S (±0.011 eV)**

{"isomer": "C[C@@H]1N[C@H](/C=N/OC=O)N[C@@H]2SCCC[C@@H]12", "delta_h_relative_to_the_lowest_isomer_listed_ev": 0.000}
{"isomer": "C[C@@H]1N[C@@H](/C=N/OC=O)N[C@@H]2SCCC[C@@H]12", "delta_h_relative_to_the_lowest_isomer_listed_ev": 0.017}
{"isomer": "C[C@@H]1N[C@@H](/C=N\\OC=O)N[C@@H]2SCCC[C@H]12", "delta_h_relative_to_the_lowest_isomer_listed_ev": 0.107}
{"isomer": "C[C@@H]1N[C@@H](/C=N/OC=O)N[C@H]2SCCC[C@H]12", "delta_h_relative_to_the_lowest_isomer_listed_ev": 0.119}

**C4H7NO2S (±0.008 eV)**

{"isomer": "C[S@@](=O)/C=N\\CC=O", "delta_h_relative_to_the_lowest_isomer_listed_ev": 0.000}
{"isomer": "C[S@@](=O)/C=N/CC=O", "delta_h_relative_to_the_lowest_isomer_listed_ev": 0.024}

**C12H10F3NO (±0.03 eV)**

{"isomer": "CC(=O)[C@@H](C#N)Cc1ccc(C(F)(F)F)cc1", "delta_h_relative_to_the_lowest_isomer_listed_ev": 0.000}
{"isomer": "N#CCC[C@@H](C=O)c1ccc(C(F)(F)F)cc1", "delta_h_relative_to_the_lowest_isomer_listed_ev": 0.196}
{"isomer": "N#CC[C@@H](C=O)Cc1ccc(C(F)(F)F)cc1", "delta_h_relative_to_the_lowest_isomer_listed_ev": 0.212}
{"isomer": "N#C[C@@H](CC=O)Cc1ccc(C(F)(F)F)cc1", "delta_h_relative_to_the_lowest_isomer_listed_ev": 0.230}
{"isomer": "N#C[C@@H](Cc1ccc(C(F)(F)F)cc1)[C@H]1CO1", "delta_h_relative_to_the_lowest_isomer_listed_ev": 1.232}
{"isomer": "N#C[C@@H](C[C@@H]1CO1)c1ccc(C(F)(F)F)cc1", "delta_h_relative_to_the_lowest_isomer_listed_ev": 1.243}
{"isomer": "C#CC[C@@H](Cc1ccc(C(F)(F)F)cc1)N=O", "delta_h_relative_to_the_lowest_isomer_listed_ev": 3.688}
{"isomer": "C#CCC[C@@H](N=O)c1ccc(C(F)(F)F)cc1", "delta_h_relative_to_the_lowest_isomer_listed_ev": 3.734}

**C7H15NO3Si (±0.02 eV)**

{"isomer": "CC(=O)[C@@H](N[Si](C)(C)C)C(=O)O", "delta_h_relative_to_the_lowest_isomer_listed_ev": 0.000}
{"isomer": "C[Si](C)(C)COC(=O)CC(N)=O", "delta_h_relative_to_the_lowest_isomer_listed_ev": 0.479}
{"isomer": "C[Si](C)(C)COC(=N)CC(=O)O", "delta_h_relative_to_the_lowest_isomer_listed_ev": 1.048}
{"isomer": "COC(=O)/C(C[Si](C)(C)C)=N/O", "delta_h_relative_to_the_lowest_isomer_listed_ev": 2.533}
{"isomer": "C[Si](C)(C)C[C@@H](CC(=O)O)N=O", "delta_h_relative_to_the_lowest_isomer_listed_ev": 2.850}

**C12H16F2O2S2 (±0.012 eV)**

{"isomer": "C#C[C@@H](CS)[C@@H](S)OC(=O)[C@@H]1CC[C@@H](C(F)F)C1", "delta_h_relative_to_the_lowest_isomer_listed_ev": 0.000}
{"isomer": "C#C[C@@H](CS)[C@@H](S)OC(=O)[C@H]1CC[C@H](C(F)F)C1", "delta_h_relative_to_the_lowest_isomer_listed_ev": 0.032}
{"isomer": "C#C[C@@H](CS)[C@@H](S)OC(=O)[C@H]1CC[C@@H](C(F)F)C1", "delta_h_relative_to_the_lowest_isomer_listed_ev": 0.049}
{"isomer": "C#C[C@@H](CS)[C@@H](S)OC(=O)[C@@H]1CC[C@H](C(F)F)C1", "delta_h_relative_to_the_lowest_isomer_listed_ev": 0.107}

**C8H10O2S (±0.009 eV)**

{"isomer": "COCO/C=C\\c1cccs1", "delta_h_relative_to_the_lowest_isomer_listed_ev": 0.000}
{"isomer": "COCO/C=C/c1cccs1", "delta_h_relative_to_the_lowest_isomer_listed_ev": 0.084}